Computed conformers of C=CC/C=C\C=C\C#N (isolated molecules, atoms numbered as in the SMILES, hydrogens last, machine-learned potential, ±0.1 kcal/mol):

conformer: shape, energy above the lowest (kcal/mol)
- 1: C1-C2-C3-C4 12°; C2-C3-C4-C5 -108°; C4-C5-C6-C7 -180°, 0.00
- 2: C1-C2-C3-C4 -114°; C2-C3-C4-C5 -112°; C4-C5-C6-C7 -179°, 0.01
- 3: C1-C2-C3-C4 -121°; C2-C3-C4-C5 118°; C4-C5-C6-C7 180°, 0.34
- 4: C1-C2-C3-C4 122°; C2-C3-C4-C5 -110°; C4-C5-C6-C7 179°, 0.37
- 5: C1-C2-C3-C4 9°; C2-C3-C4-C5 -100°; C4-C5-C6-C7 38°, 2.16